Bonds broken and formed (computed, gas phase, 298.15 K, bond dissociation enthalpies in kJ/mol, ±2 kJ/mol)

PC=Cc1ccncc1 + chlorine, ClCl -> hydrogen chloride, Cl + PC=Cc1ccncc1Cl: ΔH -118.4 kJ/mol
  broken: H-C in PC=Cc1ccncc1 474.7, Cl-Cl in chlorine, ClCl 242.0
  formed: H-Cl in hydrogen chloride, Cl 431.1, C-Cl in PC=Cc1ccncc1Cl 404.0